**Proton affinities of COc1cccc2ccc(C(C)(C)C)cc12, computed (gas phase, 298.15 K, machine-learned potential, ±0.03 eV)**

ion formed: atom, proton affinity (eV)
C[OH+]c1cccc2ccc(C(C)(C)C)cc12: O, 8.313